Computed geometry of C[Si](C)(C)c1cc(CO[C@@]23CCC[C@H]2C[C@H](O)CC3)nnn1, C16H27N3O2Si (gas phase, Å, at the energy minimum)

49
C[Si](C)(C)c1cc(CO[C@@]23CCC[C@H]2C[C@H](O)CC3)nnn1
C -3.4538 -0.7673 -2.6253
O -4.6962 -1.3914 -2.2939
C -2.0269 -2.6154 -1.6188
C 1.8501 -0.7659 -0.7784
H -0.5726 -0.6686 2.1390
H 0.7104 -1.7327 -2.2865
H 3.3862 4.1289 -0.1962
H -3.5825 -0.1634 -3.5289
H -1.2279 -3.3294 -1.8277
H -2.1986 -2.9887 1.1020
H 3.7072 1.0502 3.5667
H 0.8360 3.2222 1.2725
N 4.1417 -0.5852 -0.9073
H -3.9461 0.8162 -1.2694
H 1.5064 3.7590 2.8093
C 1.4521 2.9156 2.1194
H -3.6561 -1.2836 0.0175
H -2.6898 -2.4828 -3.6745
H -1.6536 0.8697 0.7643
C -2.3191 0.0483 1.0336
C -2.7795 -0.6776 -0.2285
Si 3.1626 2.4095 1.5705
H 4.2268 4.6189 1.2766
C 1.7719 0.3246 0.0682
C -1.4195 -2.2523 0.8990
N 3.0216 -1.1976 -1.2546
C 0.6508 -1.5605 -1.2076
C 4.0073 3.7715 0.6256
C -1.6497 -1.6707 -0.4917
H -1.4751 -1.2940 -3.2367
H -4.9608 -1.9413 -3.0339
N 4.1350 0.4538 -0.0936
H -2.8975 -3.1917 -1.3017
H 0.9376 2.1023 2.6343
C -1.5548 -1.0327 1.8401
C 4.1994 1.8487 3.0107
H -2.0835 -1.3035 2.7523
C -2.3668 -1.8111 -2.8753
H -0.4611 -2.7606 1.0011
H 4.9464 3.4081 0.2081
O -0.5155 -0.8606 -0.8576
H 4.3874 2.6731 3.7000
H -3.1540 0.4714 1.5897
H 0.8165 0.6685 0.4363
C -3.1051 0.1479 -1.4586
H 0.7024 -2.5392 -0.7215
C 2.9722 0.9305 0.4062
H 5.1596 1.4726 2.6571
H -2.2416 0.7564 -1.7320

Rotational constants (GHz): 0.488, 0.134, 0.121